Tautomeric equilibria (calculated, isolated molecules, 298.15 K, ±1.7 to 4 kJ/mol):

tautomer A	tautomer B	ΔH (A to B) (kJ/mol)	ΔG (A to B) (kJ/mol)	B at equilibrium (%)
COC(=O)C(CN)CS(C)=O	COC(O)=C(CN)CS(C)=O	70	72	<1
CC(=O)OCC(C)C1CC1	C=C(O)OCC(C)C1CC1	107	110	<1
COC(=O)c1cc2cccc(N(C)C)c2[nH]1	COC(O)=C1C=c2cccc(N(C)C)c2=N1	135	136	<1
COC(=O)c1cc2cccc(N(C)C)c2[nH]1	COC(=O)C1C=c2cccc(N(C)C)c2=N1	138	136	<1
CN(CS(C)(=O)=O)C(=O)CC(N)=O	CN(CS(C)(=O)=O)C(=O)C=C(N)O	25	25	<1
CN(CS(C)(=O)=O)C(=O)CC(N)=O	CN(CS(C)(=O)=O)C(O)=CC(=N)O	90	92	<1
CN(CS(C)(=O)=O)C(=O)CC(N)=O	CN(CS(C)(=O)=O)C(O)=CC(N)=O	27	28	<1
CN(CS(C)(=O)=O)C(=O)CC(N)=O	CN(CS(C)(=O)=O)C(=O)CC(=N)O	58	56	<1
O=CC(O)CC(=O)COc1ccccc1	O=C(C=C(O)COc1ccccc1)CO	-26	-24	>99
O=CC(O)CC(=O)COc1ccccc1	O=C(COc1ccccc1)CC(O)=CO	26	26	<1
O=CC(O)CC(=O)COc1ccccc1	O=C(CO)CC(=O)COc1ccccc1	-17	-18	>99
O=CC(O)CC(=O)COc1ccccc1	OCC(O)=CC(O)=COc1ccccc1	41	40	<1
CC(=O)c1csc(C=O)n1	C=C(O)c1csc(C=O)n1	45	48	<1
COC1CC(=O)N(S)C1	COC1C=C(O)N(S)C1	82	87	<1
CP(CC(F)F)c1ccc(NC(=O)c2nnc3nn[nH]c3n2)cc1	CP(CC(F)F)c1ccc(NC(=O)c2nc3nnnc-3n[nH]2)cc1	19	20	<1
CP(CC(F)F)c1ccc(NC(=O)c2nnc3nn[nH]c3n2)cc1	CP(CC(F)F)c1ccc(NC(=O)c2nnc3[nH]nnc3n2)cc1	11	11	1
CP(CC(F)F)c1ccc(NC(=O)c2nnc3nn[nH]c3n2)cc1	CP(CC(F)F)c1ccc(NC(=O)c2n[nH]c3nnnc-3n2)cc1	53	53	<1
CP(CC(F)F)c1ccc(NC(=O)c2nnc3nn[nH]c3n2)cc1	CP(CC(F)F)c1ccc(NC(=O)c2nnc3n[nH]nc3n2)cc1	16	18	<1